**Bond dissociation enthalpies, calculated (gas phase, 298.15 K, some bonds left out, machine-learned potential, ±1.9 kJ/mol)**

CC(=O)NC1C=N1:

| bond | radicals formed | bond dissociation enthalpy (kJ/mol) |
| --- | --- | --- |
| C-H | CC(=O)N[C]1C=N1 + [H] | 432.0 |
| C-N | CC([NH])=O + [CH]1C=N1 | 430.6 |
| C-H | [CH2]C(=O)NC1C=N1 + [H] | 411.5 |
| C-H | CC(=O)NC1[C]=N1 + [H] | 405.1 |
| C-C | [CH3] + O=[C]NC1C=N1 | 372.2 |

C=CCC(=O)CC=O:

| bond | radicals formed | bond dissociation enthalpy (kJ/mol) |
| --- | --- | --- |
| C-H | [CH]=CCC(=O)CC=O + [H] | 466.8 |
| C-H | C=[C]CC(=O)CC=O + [H] | 452.0 |
| C-C | [CH]=C + [CH2]C(=O)CC=O | 392.2 |
| C-H | C=CCC(=O)[CH]C=O + [H] | 373.9 |
| C-H | C=CCC(=O)C[C]=O + [H] | 371.7 |
| C-H | C=C[CH]C(=O)CC=O + [H] | 334.8 |
| C-C | [CH2]C(=O)CC=C + [CH]=O | 317.3 |
| C-C | C=CC[C]=O + [CH2]C=O | 312.8 |
| C-C | [CH2]C=C + O=[C]CC=O | 289.3 |

CC1CC([N+](=O)[O-])CO1:

| bond | radicals formed | bond dissociation enthalpy (kJ/mol) |
| --- | --- | --- |
| C-H | [CH2]C1CC([N+](=O)[O-])CO1 + [H] | 430.9 |
| C-H | CC1[CH]C([N+](=O)[O-])CO1 + [H] | 415.6 |
| C-H | CC1C[C]([N+](=O)[O-])CO1 + [H] | 395.8 |
| C-H | C[C]1CC([N+](=O)[O-])CO1 + [H] | 393.5 |
| C-H | CC1CC([N+](=O)[O-])[CH]O1 + [H] | 385.0 |
| C-C | [CH3] + O=[N+]([O-])C1C[CH]OC1 | 367.8 |
| C-N | CC1C[CH]CO1 + O=[N+][O-] | 252.7 |

C=CC(CO)S(C)=O:

| bond | radicals formed | bond dissociation enthalpy (kJ/mol) |
| --- | --- | --- |
| C-H | [CH]=CC(CO)S(C)=O + [H] | 468.4 |
| O-H | C=CC(C[O])S(C)=O + [H] | 453.1 |
| C-H | C=[C]C(CO)S(C)=O + [H] | 451.4 |
| C-H | [CH2]S(=O)C(C=C)CO + [H] | 424.4 |
| C-C | [CH]=C + CS(=O)[CH]CO | 418.6 |
| C-O | [CH2]C(C=C)S(C)=O + [OH] | 400.7 |
| C-H | C=CC([CH]O)S(C)=O + [H] | 384.2 |
| C-H | C=C[C](CO)S(C)=O + [H] | 366.8 |
| C-C | C=C[CH]S(C)=O + [CH2]O | 314.6 |
| C-S | C=CC(CO)[S]=O + [CH3] | 235.0 |
| C-S | C=C[CH]CO + C[S]=O | 183.4 |

CCC(C)CC[N+](=O)[O-]:

| bond | radicals formed | bond dissociation enthalpy (kJ/mol) |
| --- | --- | --- |
| C-H | [CH2]C(CC)CC[N+](=O)[O-] + [H] | 423.6 |
| C-H | [CH2]CC(C)CC[N+](=O)[O-] + [H] | 421.8 |
| C-H | CCC(C)[CH]C[N+](=O)[O-] + [H] | 417.7 |
| C-H | C[CH]C(C)CC[N+](=O)[O-] + [H] | 410.3 |
| C-H | CC[C](C)CC[N+](=O)[O-] + [H] | 404.5 |
| C-H | CCC(C)C[CH][N+](=O)[O-] + [H] | 403.4 |
| C-C | [CH2]C(C)CC + [CH2][N+](=O)[O-] | 380.9 |
| C-C | [CH3] + [CH2]C(C)CC[N+](=O)[O-] | 373.3 |
| C-C | C[CH]CC + [CH2]C[N+](=O)[O-] | 373.0 |
| C-C | CC[CH]CC[N+](=O)[O-] + [CH3] | 369.1 |
| C-C | [CH2]C + C[CH]CC[N+](=O)[O-] | 364.7 |
| C-N | [CH2]CC(C)CC + O=[N+][O-] | 262.4 |

C=Cc1ccc(C)s1:

| bond | radicals formed | bond dissociation enthalpy (kJ/mol) |
| --- | --- | --- |
| C-C | [CH]=C + Cc1cc[c]s1 | 510.6 |
| C-H | C=Cc1[c]cc(C)s1 + [H] | 482.8 |
| C-H | C=Cc1c[c]c(C)s1 + [H] | 482.6 |
| C-H | [CH]=Cc1ccc(C)s1 + [H] | 467.4 |
| C-C | C=Cc1cc[c]s1 + [CH3] | 453.2 |
| C-H | C=[C]c1ccc(C)s1 + [H] | 426.0 |
| C-H | [CH2]c1ccc(C=C)s1 + [H] | 353.8 |

O=CCCCCC=O:

| bond | radicals formed | bond dissociation enthalpy (kJ/mol) |
| --- | --- | --- |
| C-H | O=CC[CH]CCC=O + [H] | 409.6 |
| C-H | O=C[CH]CCCC=O + [H] | 376.6 |
| C-H | O=[C]CCCCC=O + [H] | 373.6 |
| C-C | [CH2]CC=O + [CH2]CC=O | 371.6 |
| C-C | [CH]=O + [CH2]CCCC=O | 350.8 |
| C-C | [CH2]C=O + [CH2]CCC=O | 345.8 |

O=[N+]([O-])CN=CCF:

| bond | radicals formed | bond dissociation enthalpy (kJ/mol) |
| --- | --- | --- |
| C-F | [CH2]C=NC[N+](=O)[O-] + [F] | 413.9 |
| C-H | O=[N+]([O-])CN=[C]CF + [H] | 413.4 |
| C-C | [CH]=NC[N+](=O)[O-] + [CH2]F | 381.6 |
| C-H | O=[N+]([O-])CN=C[CH]F + [H] | 364.6 |
| C-H | O=[N+]([O-])[CH]N=CCF + [H] | 363.2 |
| C-N | [CH2][N+](=O)[O-] + [N]=CCF | 309.0 |
| C-N | O=[N+][O-] + [CH2]N=CCF | 194.2 |